Isomers (computed, gas phase, 298.15 K, ±2 kJ/mol):

**C9H18N2O2S2**

isomer	relative enthalpy (kJ/mol)
CS(=O)(=O)[C@H]1NCC[C@@H]1S[C@@H]1CCCN1	75.3
O=S(=O)(NC1CCSCC1)[C@H]1CCCN1	26.2
NS(=O)(=O)[C@]12CCSCC[C@H]1CCCN2	17.3
CN[C@H]1CCC[C@H]2[C@H]1SC[C@@H]2S(N)(=O)=O	0.0

**C5H7NO6**

isomer	relative enthalpy (kJ/mol)
O=C(OC[C@H]1CO1)OC[N+](=O)[O-]	537.0
O=C(O)[C@H]1CO[C@H](O[N+](=O)[O-])C1	495.7
CC(=O)COC(=O)OC[N+](=O)[O-]	417.6
N[C@H](C(=O)O)C(=O)OCC(=O)O	52.6
O=C(O)CNC(=O)OCC(=O)O	14.7
COC(=O)N(CC(=O)O)C(=O)O	0.0

**C6H8FN**

isomer	relative enthalpy (kJ/mol)
CC#CN1C[C@H]1CF	281.3
C=C(C)/N=C/C=C/F	114.8
FCN1C=CC=CC1	76.5
C=CC[C@H](C#N)CF	56.1
CCc1ccc(F)[nH]1	0.0